Calculated conformers (gas phase, atoms numbered as in the SMILES, hydrogens last, ±0.4 kJ/mol):

C=C(CO/C=C\c1ccc(OC)cc1)SC

conformer,shape,relative energy (kJ/mol)
1,C1-C2-C3-O4 123°; C2-C3-O4-C5 -68°; C3-O4-C5-C6 166°; C5-C6-C7-C8 -166°; C9-C10-O11-C12 179°,0.0
2,C1-C2-C3-O4 -106°; C2-C3-O4-C5 -162°; C3-O4-C5-C6 171°; C5-C6-C7-C8 -173°; C9-C10-O11-C12 -1°,3.1
3,C1-C2-C3-O4 10°; C2-C3-O4-C5 -173°; C3-O4-C5-C6 -174°; C5-C6-C7-C8 -174°; C9-C10-O11-C12 -179°,5.1
4,C1-C2-C3-O4 -10°; C2-C3-O4-C5 176°; C3-O4-C5-C6 178°; C5-C6-C7-C8 172°; C9-C10-O11-C12 -1°,5.4
5,C1-C2-C3-O4 3°; C2-C3-O4-C5 174°; C3-O4-C5-C6 -179°; C5-C6-C7-C8 -8°; C9-C10-O11-C12 -1°,5.9

C=C(CO/C=C/c1ccc([N+](=O)[O-])cc1)C(C)=O

conformer,shape,relative energy (kJ/mol)
1,C1-C2-C3-O4 -2°; C2-C3-O4-C5 -179°; C3-O4-C5-C6 -1°; C5-C6-C7-C8 -23°; C9-C10-N11-O12 -1°,0.0
2,C1-C2-C3-O4 -5°; C2-C3-O4-C5 -81°; C3-O4-C5-C6 4°; C5-C6-C7-C8 164°; C9-C10-N11-O12 0°,3.3
3,C1-C2-C3-O4 -37°; C2-C3-O4-C5 -75°; C3-O4-C5-C6 0°; C5-C6-C7-C8 -16°; C9-C10-N11-O12 179°,5.1
4,C1-C2-C3-O4 -1°; C2-C3-O4-C5 174°; C3-O4-C5-C6 166°; C5-C6-C7-C8 -18°; C9-C10-N11-O12 -178°,7.2
5,C1-C2-C3-O4 108°; C2-C3-O4-C5 173°; C3-O4-C5-C6 4°; C5-C6-C7-C8 21°; C9-C10-N11-O12 180°,7.2